Bonds broken and formed (computed, isolated molecules, 298.15 K, bond dissociation enthalpies in kcal/mol, ±0.6 kcal/mol)

C=CC(C=O)c1ccc(F)cc1 + CCl (chloromethane) -> C (methane) + O=CC(C=CCl)c1ccc(F)cc1; broken H-C in C=CC(C=O)c1ccc(F)cc1 111.2, C-Cl in CCl (chloromethane) 83.6; formed H-C in C (methane) 104.7, C-Cl in O=CC(C=CCl)c1ccc(F)cc1 96.2; ΔH 194.8 - 200.9 = -6.1 kcal/mol